Deprotonation enthalpies of C#CC(C)(C)C[N+](=O)[O-] (calculated, gas phase, 298.15 K, machine-learned potential, ±2 kJ/mol)

| ion formed | atom | deprotonation enthalpy (kJ/mol) |
| --- | --- | --- |
| C#CC(C)(C)[CH-][N+](=O)[O-] | C | 1473 |
| [C-]#CC(C)(C)C[N+](=O)[O-] | C | 1538 |